A relaxed molecule: computed positions (Å); atoms in the order of the SMILES, hydrogens last

## O=Cc1ccc(CCl)o1

Double bond: O1=C2
Aromatic bonds: C3:C4, C3:O9, C4:C5, C5:C6, C6:O9

Angles: O1–C2–C3 123°, C2–C3–C4 133°, C2–C3–O9 117°, C4–C3–O9 110°, C3–C4–C5 106°, C4–C5–C6 106°, C5–C6–C7 132°, C5–C6–O9 111°, C7–C6–O9 117°, C6–C7–Cl8 112°, C3–O9–C6 107°

O1: at (-1.199, 3.383, -0.536)
C2: at (-0.830, 2.329, -1.006)
C3: at (-0.458, 1.183, -0.187)
C4: at (-0.418, 0.979, 1.161)
C5: at (0.035, -0.356, 1.344)
C6: at (0.236, -0.866, 0.095)
C7: at (0.712, -2.177, -0.379)
Cl8: at (2.417, -2.098, -0.933)
O9: at (-0.062, 0.057, -0.849)
H10: at (-0.753, 2.168, -2.092)
H11: at (-0.683, 1.706, 1.908)
H12: at (0.198, -0.875, 2.271)
H13: at (0.129, -2.528, -1.225)
H14: at (0.673, -2.903, 0.425)